Electron affinities of radicals (computed, gas phase, 298.15 K, from a machine-learned potential, ±0.03 eV):

radical	anion	electron affinity (eV)
C[C]1CC(N)OC1=O	C[C-]1CC(N)OC1=O	1.615
[CH2]C(=O)Nc1cccc(C(=O)CC(C)C)c1	[CH2-]C(=O)Nc1cccc(C(=O)CC(C)C)c1	2.200
CC(=O)[N]c1cccc(C(=O)CC(C)C)c1	CC(=O)[N-]c1cccc(C(=O)CC(C)C)c1	2.984
CC(=O)Nc1cccc(C(=O)[CH]C(C)C)c1	CC(=O)Nc1cccc(C(=O)[CH-]C(C)C)c1	2.169